**Conformers (computed, isolated molecules, atoms numbered as in the SMILES, hydrogens last, from a machine-learned potential, ±0.1 kcal/mol)**

**C=C(C)C[C@H](C(=O)O)c1ccc(C#N)cc1**

conformer: shape | energy above the lowest (kcal/mol)
1: C1-C2-C4-C5 103°; C2-C4-C5-C6 -67°; C4-C5-C6-O7 -46°; C5-C6-O8-H25 178°; C4-C5-C9-C10 -115° | 0.00
2: C1-C2-C4-C5 -113°; C2-C4-C5-C6 -179°; C4-C5-C6-O7 -32°; C5-C6-O8-H25 177°; C4-C5-C9-C10 -112° | 0.04
3: C1-C2-C4-C5 -118°; C2-C4-C5-C6 -77°; C4-C5-C6-O7 -40°; C5-C6-O8-H25 177°; C4-C5-C9-C10 -113° | 0.52
4: C1-C2-C4-C5 -7°; C2-C4-C5-C6 -62°; C4-C5-C6-O7 137°; C5-C6-O8-H25 -178°; C4-C5-C9-C10 -124° | 1.00
5: C1-C2-C4-C5 7°; C2-C4-C5-C6 -174°; C4-C5-C6-O7 -30°; C5-C6-O8-H25 176°; C4-C5-C9-C10 48° | 1.01

**CSCC(=N)OCC(C)=O**

1: C1-S2-C3-C4 -69°; S2-C3-C4-N5 -24°; C3-C4-O6-C7 -173°; C4-O6-C7-C8 68°; O6-C7-C8-C9 -165° | 0.00
2: C1-S2-C3-C4 -72°; S2-C3-C4-N5 -18°; C3-C4-O6-C7 172°; C4-O6-C7-C8 -70°; O6-C7-C8-C9 165° | 0.62
3: C1-S2-C3-C4 -73°; S2-C3-C4-N5 -15°; C3-C4-O6-C7 -179°; C4-O6-C7-C8 -77°; O6-C7-C8-C9 -11° | 1.03
4: C1-S2-C3-C4 72°; S2-C3-C4-N5 16°; C3-C4-O6-C7 -174°; C4-O6-C7-C8 -78°; O6-C7-C8-C9 -13° | 1.07
5: C1-S2-C3-C4 -58°; S2-C3-C4-N5 113°; C3-C4-O6-C7 176°; C4-O6-C7-C8 -70°; O6-C7-C8-C9 167° | 1.64

**COc1nc2c[nH]cc2cc1CN**

1: C1-O2-C3-N4 -1°; C10-C11-C12-N13 -111°; C11-C12-N13-H23 55° | 0.00
2: C1-O2-C3-N4 0°; C10-C11-C12-N13 6°; C11-C12-N13-H23 -172° | 0.99
3: C1-O2-C3-N4 2°; C10-C11-C12-N13 -100°; C11-C12-N13-H23 -176° | 2.59

**COC(=O)C=C=CC1CC1**

1: C1-O2-C3-O4 -1°; O2-C3-C5-C6 -3°; C6-C7-C8-C9 -10° | 0.00
2: C1-O2-C3-O4 0°; O2-C3-C5-C6 177°; C6-C7-C8-C9 -11° | 0.04
3: C1-O2-C3-O4 0°; O2-C3-C5-C6 -1°; C6-C7-C8-C9 -146° | 0.10
4: C1-O2-C3-O4 0°; O2-C3-C5-C6 -1°; C6-C7-C8-C9 9° | 0.43

**O=C(O)CCSSC[SiH3]**

1: O1-C2-O3-H10 1°; O1-C2-C4-C5 -130°; C2-C4-C5-S6 57°; C4-C5-S6-S7 62°; C5-S6-S7-C8 -97° | 0.00
2: O1-C2-O3-H10 -2°; O1-C2-C4-C5 128°; C2-C4-C5-S6 -54°; C4-C5-S6-S7 -64°; C5-S6-S7-C8 93° | 0.01
3: O1-C2-O3-H10 0°; O1-C2-C4-C5 -4°; C2-C4-C5-S6 178°; C4-C5-S6-S7 -67°; C5-S6-S7-C8 -84° | 0.36
4: O1-C2-O3-H10 -1°; O1-C2-C4-C5 -36°; C2-C4-C5-S6 -65°; C4-C5-S6-S7 -63°; C5-S6-S7-C8 97° | 0.41
5: O1-C2-O3-H10 0°; O1-C2-C4-C5 2°; C2-C4-C5-S6 -175°; C4-C5-S6-S7 -64°; C5-S6-S7-C8 96° | 0.98

**NCN[C@H](S)C(=O)O**

1: H9-N1-C2-N3 49°; N1-C2-N3-C4 -174°; C2-N3-C4-S5 -58°; N3-C4-S5-H15 -68°; N3-C4-C6-O7 42° | 0.00
2: H9-N1-C2-N3 -166°; N1-C2-N3-C4 91°; C2-N3-C4-S5 51°; N3-C4-S5-H15 -173°; N3-C4-C6-O7 -163°; hydrogen bond O8-H···N1 1.71 Å | 0.72
3: H9-N1-C2-N3 -91°; N1-C2-N3-C4 -69°; C2-N3-C4-S5 -145°; N3-C4-S5-H15 -147°; N3-C4-C6-O7 139°; hydrogen bond O8-H···N1 1.72 Å | 1.22
4: H9-N1-C2-N3 71°; N1-C2-N3-C4 177°; C2-N3-C4-S5 -173°; N3-C4-S5-H15 -71°; N3-C4-C6-O7 36° | 1.82
5: H9-N1-C2-N3 46°; N1-C2-N3-C4 76°; C2-N3-C4-S5 -174°; N3-C4-S5-H15 -71°; N3-C4-C6-O7 38° | 2.00